One bond to hydrogen stretched or pressed, calculated positions (Å) and forces (eV/Å, ±0.009). Atoms in the order of the SMILES, hydrogens last

| molecule | bond | relaxed length (Å) | length (Å) | force on H, away from its neighbour (eV/Å) | energy above the relaxed shape (eV) |
| --- | --- | --- | --- | --- | --- |
| C[S@@](=O)/C(CC=O)=N\O | C5–H13 | 1.091 | 1.003 | 3.684 | 0.147 |
| COC(=O)[C@@](N)(C#N)C[N+](=O)[O-] | C1–H14 | 1.086 | 0.956 | 6.513 | 0.373 |
| O=CCCCS | C3–H9 | 1.094 | 1.203 | -2.578 | 0.158 |
| O=C1N[C@@H](Oc2ccccc2)[C@H]1CCl | C11–H21 | 1.081 | 0.951 | 6.729 | 0.384 |

## C[S@@](=O)/C(CC=O)=N\O

| atom | x (Å) | y (Å) | z (Å) | Fx (eV/Å) | Fy (eV/Å) | Fz (eV/Å) |
| --- | --- | --- | --- | --- | --- | --- |
| C1 | -1.263 | -1.179 | 1.125 | -0.014 | 0.005 | 0.004 |
| S2 | -0.707 | 0.525 | 1.283 | -0.006 | -0.007 | -0.012 |
| O3 | 0.530 | 0.518 | 2.101 | 0.018 | 0.008 | -0.011 |
| C4 | -0.123 | 0.726 | -0.424 | -0.070 | -0.040 | -0.078 |
| C5 | 1.353 | 0.860 | -0.585 | -1.227 | -2.343 | -2.208 |
| C6 | 2.087 | -0.440 | -0.360 | -0.098 | -0.126 | -0.061 |
| O7 | 1.561 | -1.525 | -0.404 | 0.054 | 0.061 | 0.012 |
| N8 | -0.886 | 0.870 | -1.434 | 0.000 | -0.002 | 0.023 |
| O9 | -2.235 | 0.737 | -1.076 | 0.012 | 0.000 | 0.000 |
| H10 | -2.075 | -1.210 | 0.403 | 0.005 | 0.005 | 0.006 |
| H11 | -1.616 | -1.459 | 2.115 | -0.005 | -0.003 | 0.002 |
| H12 | -0.424 | -1.793 | 0.815 | 0.012 | -0.006 | -0.007 |
| H13 | 1.713 | 1.539 | 0.060 | 1.331 | 2.491 | 2.366 |
| H14 | 1.572 | 1.203 | -1.598 | -0.028 | -0.048 | -0.051 |
| H15 | 3.168 | -0.342 | -0.179 | 0.018 | 0.004 | 0.014 |
| H16 | -2.688 | 0.915 | -1.904 | -0.002 | 0.002 | 0.003 |

## COC(=O)[C@@](N)(C#N)C[N+](=O)[O-]

| atom | x (Å) | y (Å) | z (Å) | Fx (eV/Å) | Fy (eV/Å) | Fz (eV/Å) |
| --- | --- | --- | --- | --- | --- | --- |
| C1 | 0.051 | -2.403 | -1.398 | 4.317 | -0.258 | 4.501 |
| O2 | -0.217 | -1.371 | -0.431 | 0.008 | 0.090 | 0.086 |
| C3 | -0.161 | -0.133 | -0.919 | -0.004 | -0.023 | 0.026 |
| O4 | 0.073 | 0.161 | -2.056 | 0.002 | -0.005 | -0.015 |
| C5 | -0.489 | 0.917 | 0.171 | -0.033 | -0.024 | -0.010 |
| N6 | -0.019 | 2.246 | -0.158 | -0.031 | 0.013 | -0.007 |
| C7 | -1.960 | 0.951 | 0.283 | 0.041 | 0.000 | 0.003 |
| N8 | -3.112 | 0.958 | 0.372 | -0.017 | 0.002 | -0.001 |
| C9 | 0.021 | 0.491 | 1.547 | 0.017 | 0.025 | 0.014 |
| N10 | 1.497 | 0.246 | 1.553 | -0.020 | -0.017 | 0.022 |
| O11 | 2.113 | 0.393 | 0.506 | 0.011 | 0.001 | -0.011 |
| O12 | 1.978 | -0.091 | 2.616 | -0.003 | 0.009 | -0.010 |
| H13 | 1.041 | -2.262 | -1.820 | 0.075 | -0.027 | 0.079 |
| H14 | -0.605 | -2.373 | -2.093 | -4.479 | 0.236 | -4.722 |
| H15 | -0.010 | -3.334 | -0.848 | 0.081 | -0.004 | 0.050 |
| H16 | -0.488 | 2.569 | -0.996 | 0.006 | -0.005 | 0.010 |
| H17 | 0.965 | 2.182 | -0.388 | 0.021 | -0.002 | -0.004 |
| H18 | -0.433 | -0.434 | 1.887 | 0.004 | 0.000 | -0.005 |
| H19 | -0.156 | 1.285 | 2.268 | 0.003 | -0.014 | -0.005 |

## O=CCCCS

| atom | x (Å) | y (Å) | z (Å) | Fx (eV/Å) | Fy (eV/Å) | Fz (eV/Å) |
| --- | --- | --- | --- | --- | --- | --- |
| O1 | -2.183 | 0.736 | 0.686 | 0.012 | 0.048 | 0.007 |
| C2 | -1.893 | -0.419 | 0.486 | -0.041 | -0.112 | -0.110 |
| C3 | -0.693 | -0.872 | -0.295 | -0.780 | -1.250 | -1.733 |
| C4 | 0.184 | 0.264 | -0.791 | -0.025 | -0.040 | -0.119 |
| C5 | 0.965 | 0.958 | 0.317 | -0.017 | -0.006 | 0.058 |
| S6 | 2.160 | -0.112 | 1.170 | -0.003 | 0.008 | 0.016 |
| H7 | -2.534 | -1.228 | 0.880 | 0.013 | -0.003 | 0.014 |
| H8 | -0.125 | -1.562 | 0.338 | -0.030 | -0.059 | -0.086 |
| H9 | -1.107 | -1.539 | -1.207 | 0.860 | 1.424 | 1.970 |
| H10 | 0.882 | -0.118 | -1.537 | -0.010 | 0.008 | 0.011 |
| H11 | -0.443 | 1.011 | -1.281 | 0.008 | -0.009 | 0.005 |
| H12 | 1.492 | 1.826 | -0.070 | -0.006 | 0.001 | -0.014 |
| H13 | 0.290 | 1.306 | 1.097 | 0.016 | -0.003 | -0.009 |
| H14 | 2.966 | -0.310 | 0.121 | 0.002 | -0.006 | -0.009 |

## O=C1N[C@@H](Oc2ccccc2)[C@H]1CCl

| atom | x (Å) | y (Å) | z (Å) | Fx (eV/Å) | Fy (eV/Å) | Fz (eV/Å) |
| --- | --- | --- | --- | --- | --- | --- |
| O1 | -0.547 | 0.703 | 4.036 | 0.004 | 0.001 | -0.003 |
| C2 | -0.785 | 0.566 | 2.870 | -0.007 | -0.008 | 0.004 |
| N3 | -0.315 | 1.180 | 1.735 | 0.032 | 0.024 | 0.009 |
| C4 | -1.054 | 0.339 | 0.806 | -0.013 | 0.001 | -0.030 |
| O5 | -0.272 | -0.577 | 0.095 | 0.001 | -0.007 | -0.002 |
| C6 | 0.470 | -0.087 | -0.946 | 0.050 | 0.115 | -0.072 |
| C7 | 0.521 | 1.256 | -1.305 | -0.028 | 0.027 | 0.034 |
| C8 | 1.322 | 1.645 | -2.379 | 0.010 | -0.013 | -0.025 |
| C9 | 2.065 | 0.712 | -3.084 | 0.003 | 0.001 | -0.002 |
| C10 | 2.003 | -0.631 | -2.715 | -0.010 | 0.117 | 0.001 |
| C11 | 1.212 | -1.032 | -1.652 | 0.329 | 6.262 | -1.747 |
| C12 | -1.727 | -0.325 | 2.032 | 0.008 | 0.001 | -0.018 |
| C13 | -1.553 | -1.807 | 2.218 | -0.027 | 0.001 | 0.019 |
| Cl14 | -2.676 | -2.710 | 1.163 | 0.000 | -0.002 | -0.003 |
| H15 | 0.428 | 1.846 | 1.597 | -0.023 | -0.012 | 0.001 |
| H16 | -1.709 | 0.886 | 0.127 | 0.016 | -0.015 | 0.017 |
| H17 | -0.051 | 2.005 | -0.775 | 0.006 | -0.004 | -0.004 |
| H18 | 1.357 | 2.689 | -2.657 | 0.000 | -0.011 | 0.008 |
| H19 | 2.686 | 1.023 | -3.911 | 0.001 | 0.004 | -0.009 |
| H20 | 2.577 | -1.369 | -3.257 | 0.003 | -0.017 | -0.006 |
| H21 | 1.156 | -1.944 | -1.390 | -0.368 | -6.464 | 1.833 |
| H22 | -2.769 | -0.035 | 2.150 | -0.007 | 0.000 | 0.004 |
| H23 | -0.550 | -2.129 | 1.963 | 0.015 | -0.006 | 0.005 |
| H24 | -1.782 | -2.083 | 3.243 | 0.006 | 0.004 | -0.013 |